## Bond dissociation enthalpy by substituent (computed, isolated molecules, 298.15 K, ±0.03 eV)

{"substituent": "cyclopropyl", "molecule": "O=C(O)N(c1ccc(F)cc1)C1CC1", "product": "[O]C(=O)N(c1ccc(F)cc1)C1CC1 + [H]", "bond_dissociation_enthalpy_ev": 4.636}
{"substituent": "tert-butyl", "molecule": "CC(C)(C)N(C(=O)O)c1ccc(F)cc1", "product": "CC(C)(C)N(C([O])=O)c1ccc(F)cc1 + [H]", "bond_dissociation_enthalpy_ev": 4.661}
{"substituent": "chloro", "molecule": "O=C(O)N(Cl)c1ccc(F)cc1", "product": "[O]C(=O)N(Cl)c1ccc(F)cc1 + [H]", "bond_dissociation_enthalpy_ev": 4.675}
{"substituent": "ethyl", "molecule": "CCN(C(=O)O)c1ccc(F)cc1", "product": "CCN(C([O])=O)c1ccc(F)cc1 + [H]", "bond_dissociation_enthalpy_ev": 4.685}
{"substituent": "oxiranyl", "molecule": "O=C(O)N(c1ccc(F)cc1)C1CO1", "product": "[O]C(=O)N(c1ccc(F)cc1)C1CO1 + [H]", "bond_dissociation_enthalpy_ev": 4.725}
{"substituent": "2-hydroxyethyl", "molecule": "O=C(O)N(CCO)c1ccc(F)cc1", "product": "[O]C(=O)N(CCO)c1ccc(F)cc1 + [H]", "bond_dissociation_enthalpy_ev": 4.735}
{"substituent": "trifluoromethyl", "molecule": "O=C(O)N(c1ccc(F)cc1)C(F)(F)F", "product": "[O]C(=O)N(c1ccc(F)cc1)C(F)(F)F + [H]", "bond_dissociation_enthalpy_ev": 4.747}
{"substituent": "H", "molecule": "O=C(O)Nc1ccc(F)cc1", "product": "[O]C(=O)Nc1ccc(F)cc1 + [H]", "bond_dissociation_enthalpy_ev": 4.812}